Stick-man of single atoms of Cl, Na and O, Na4Cl12O3, calculated

Start (Å):
Cl 2.46 -0.03 -0.05
Cl 1.18 2.08 0.01
Cl -1.23 2.16 -0.00
Cl -2.41 0.03 -0.03
Cl -1.14 -2.13 0.06
Cl 1.31 -2.05 -0.15
O 0.02 -4.79 -0.05
O -0.04 -7.08 0.05
O 0.04 -9.61 -0.13
Na -5.56 -2.51 0.04
Na -3.45 -3.33 0.04
Na 3.85 -1.71 0.05
Na 5.43 -0.30 -0.04
Cl -4.03 -15.99 0.08
Cl -2.79 -14.12 0.02
Cl -1.75 -12.34 -0.04
Cl 1.81 -12.28 -0.02
Cl 2.84 -14.00 -0.10
Cl 4.05 -16.10 0.04

Relaxed: Na4Cl4, 3 Cl2, O2 (oxygen), ClO and Cl
Energy released: 24.4 eV, ±2%

* * *

Table of single atoms of F and Li, Li11F11

Start (Å):
F -3.70 -2.39 0.01
Li -1.96 -2.46 -0.02
F -0.22 -2.44 -0.02
Li 1.52 -2.49 0.04
F 3.33 -2.39 -0.00
Li 3.67 -1.00 0.06
F 3.78 0.71 -0.06
Li 3.75 2.48 -0.02
F 1.90 2.44 -0.00
Li 0.19 2.41 -0.03
F -1.48 2.40 0.06
Li -3.37 2.39 -0.02
F -3.72 1.04 -0.01
Li -3.70 -0.60 -0.01
F -3.75 -2.40 -1.73
Li -3.68 -2.47 -3.65
F -3.67 2.55 -1.83
Li -3.67 2.44 -3.56
F 3.75 -2.35 -1.85
Li 3.60 -2.35 -3.74
F 3.75 2.52 -1.80
Li 3.70 2.47 -3.72

Relaxed: Li11F11
Energy released: 410 kcal/mol, ±2%

Relaxed positions (Å):
F (-1.19, 0.33, 1.10); Li (-1.01, -1.16, 0.19); F (-0.46, -2.68, -2.88); Li (0.92, -2.59, -1.83); F (2.64, -2.67, -2.28); Li (3.93, -1.41, -1.81); F (3.45, -0.20, -0.61); Li (1.79, -0.47, 0.15); F (0.63, -1.70, -0.26); Li (-0.20, 1.68, 0.52); F (-1.29, 2.36, -0.67); Li (-2.79, 3.25, -0.89); F (-3.95, 1.80, -0.39); Li (-2.45, 0.82, -0.25); F (-2.24, -0.85, -1.09); Li (-1.79, -1.74, -2.48); F (-4.12, 4.38, -1.08); Li (-5.07, 3.08, -0.62); F (4.91, -1.71, -3.23); Li (3.71, -2.82, -3.63); F (1.56, 1.34, 0.43); Li (3.10, 1.46, -0.30)

Heated to 2200 K, 1.5 ps at each temperature: Li10F10 and LiF

* * *

Wheel of single atoms of O and Si, Si22O5

Start (Å):
Si (4.98, 0.01, -0.03); Si (4.49, 1.80, -0.04); Si (3.71, 3.10, 0.10); Si (2.60, 4.36, 0.02); Si (0.88, 4.84, 0.04); Si (-0.90, 4.77, 0.06); Si (-2.50, 4.42, 0.03); Si (-3.75, 3.11, -0.01); Si (-4.62, 1.65, -0.06); Si (-4.95, -0.03, -0.02); Si (-4.55, -1.74, -0.05); Si (-3.71, -3.07, -0.06); Si (-2.56, -4.41, -0.01); Si (-0.86, -4.87, -0.02); Si (0.83, -4.91, 0.06); Si (2.56, -4.33, 0.11); Si (3.84, -3.15, 0.10); Si (4.49, -1.72, 0.05); O (-3.36, -0.03, 0.02); O (-1.79, -0.07, 0.04); O (0.06, 0.05, -0.05); O (1.73, 0.04, -0.05); O (3.29, 0.01, 0.09); Si (-0.06, -3.36, -0.04); Si (-0.05, -1.70, 0.03); Si (-0.03, 1.69, -0.07); Si (-0.01, 3.51, -0.03)

Relaxed: Si22O5
Energy released: 2852 kcal/mol, ±2%

Relaxed positions (Å):
Si 1.71 1.62 -0.56
Si 1.85 3.36 -2.03
Si 1.48 4.22 0.04
Si 2.55 5.64 1.46
Si 0.43 5.03 1.97
Si -0.96 3.63 0.72
Si -2.17 4.48 -1.26
Si -3.32 3.33 0.42
Si -1.93 2.14 -1.48
Si -3.95 1.35 -0.61
Si -3.16 -1.55 0.09
Si -1.49 -2.47 -1.17
Si -2.44 -3.17 1.48
Si -1.51 -4.62 -0.28
Si 2.49 -6.09 -0.45
Si 3.17 -3.92 -0.44
Si 4.88 -2.40 -0.60
Si 3.10 -1.13 -0.44
O -3.95 -0.17 0.14
O -0.07 -1.63 -1.09
O 0.55 -1.84 1.49
O -1.02 0.23 1.26
O 2.92 0.53 -0.48
Si 0.88 -4.57 -0.12
Si 1.12 -2.16 -0.04
Si -0.91 -1.26 1.92
Si -0.50 1.41 0.24